**Bond dissociation enthalpies, computed (isolated molecules, 298.15 K, some bonds left out, machine-learned potential, ±0.6 kcal/mol)**

CC(C)(CCC(=O)C1NCCCO1)c1ccccn1:

bond: radicals formed, bond dissociation enthalpy (kcal/mol)
C-C: [CH3] + C[C](CCC(=O)C1NCCCO1)c1ccccn1, 76.0
C-C: C[C](C)c1ccccn1 + [CH2]CC(=O)C1NCCCO1, 75.2
C-C: [CH2]C(C)(C)c1ccccn1 + [CH2]C(=O)C1NCCCO1, 83.9
C-C: [CH2]CC(C)(C)c1ccccn1 + O=[C]C1NCCCO1, 85.8
C-C: CC(C)(CC[C]=O)c1ccccn1 + [CH]1NCCCO1, 77.4
C-C: C[C](C)CCC(=O)C1NCCCO1 + [c]1ccccn1, 96.9
C-H: [CH2]C(C)(CCC(=O)C1NCCCO1)c1ccccn1 + [H], 101.7
C-H: CC(C)([CH]CC(=O)C1NCCCO1)c1ccccn1 + [H], 99.8
C-H: CC(C)(C[CH]C(=O)C1NCCCO1)c1ccccn1 + [H], 89.3
N-H: CC(C)(CCC(=O)C1[N]CCCO1)c1ccccn1 + [H], 98.0
C-H: CC(C)(CCC(=O)C1N[CH]CCO1)c1ccccn1 + [H], 92.1
C-H: CC(C)(CCC(=O)C1NC[CH]CO1)c1ccccn1 + [H], 101.7
C-H: CC(C)(CCC(=O)C1NCC[CH]O1)c1ccccn1 + [H], 97.5
C-H: CC(C)(CCC(=O)C1NCCCO1)c1[c]cccn1 + [H], 110.7
C-H: CC(C)(CCC(=O)C1NCCCO1)c1c[c]ccn1 + [H], 110.9
C-H: CC(C)(CCC(=O)C1NCCCO1)c1cc[c]cn1 + [H], 113.5
C-H: CC(C)(CCC(=O)C1NCCCO1)c1ccc[c]n1 + [H], 106.5

CC(C)(CCOC1CCCC(C=O)C1)NN:

C-C: [CH3] + C[C](CCOC1CCCC(C=O)C1)NN, 81.9
C-C: C[C](C)NN + [CH2]COC1CCCC(C=O)C1, 82.0
C-C: [CH2]C(C)(C)NN + [CH2]OC1CCCC(C=O)C1, 85.8
C-O: [CH2]CC(C)(C)NN + [O]C1CCCC(C=O)C1, 86.1
C-O: CC(C)(CC[O])NN + O=CC1C[CH]CCC1, 87.2
C-C: CC(C)(CCOC1C[CH]CCC1)NN + [CH]=O, 83.2
C-N: C[C](C)CCOC1CCCC(C=O)C1 + [NH]N, 66.0
N-N: CC(C)([NH])CCOC1CCCC(C=O)C1 + [NH2], 64.7
C-H: [CH2]C(C)(CCOC1CCCC(C=O)C1)NN + [H], 102.2
C-H: CC(C)([CH]COC1CCCC(C=O)C1)NN + [H], 100.5
C-H: CC(C)(C[CH]OC1CCCC(C=O)C1)NN + [H], 94.6
C-H: CC(C)(CCO[C]1CCCC(C=O)C1)NN + [H], 95.9
C-H: CC(C)(CCOC1[CH]CCC(C=O)C1)NN + [H], 98.5
C-H: CC(C)(CCOC1C[CH]CC(C=O)C1)NN + [H], 99.0
C-H: CC(C)(CCOC1CC[CH]C(C=O)C1)NN + [H], 98.9
C-H: CC(C)(CCOC1CCC[C](C=O)C1)NN + [H], 87.1
C-H: CC(C)(CCOC1CCCC([C]=O)C1)NN + [H], 89.2
C-H: CC(C)(CCOC1[CH]C(C=O)CCC1)NN + [H], 99.8
N-H: CC(C)(CCOC1CCCC(C=O)C1)[N]N + [H], 81.7
N-H: CC(C)(CCOC1CCCC(C=O)C1)N[NH] + [H], 79.9